# Conformers, calculated (isolated molecules, atoms numbered as in the SMILES, hydrogens last, from a machine-learned potential, ±0.1 kcal/mol)

## O=C(OC1CCC1)c1ccccc1

conformer	shape	ΔE (kcal/mol)
1	O1-C2-O3-C4 0°; C2-O3-C4-C5 -76°; O1-C2-C8-C9 0°	0.00
2	O1-C2-O3-C4 0°; C2-O3-C4-C5 80°; O1-C2-C8-C9 179°	1.61
3	O1-C2-O3-C4 0°; C2-O3-C4-C5 56°; O1-C2-C8-C9 180°	2.46

## COC(=O)c1cnnc2ncnnc12

conformer	shape	ΔE (kcal/mol)
1	C1-O2-C3-O4 -3°; O2-C3-C5-C6 137°	0.00
2	C1-O2-C3-O4 -1°; O2-C3-C5-C6 50°	0.72
3	C1-O2-C3-O4 178°; O2-C3-C5-C6 113°	6.74

## CP(C)[C@@H]1SCCC[C@H]2CCCC[C@@H]21

conformer	shape	ΔE (kcal/mol)
1	C1-P2-C4-S5 -174°; C8 on C9 equatorial; C4 on C14 equatorial	0.00
2	C1-P2-C4-S5 -166°; C8 on C9 equatorial; C4 on C14 equatorial	2.85
3	C1-P2-C4-S5 -47°; C8 on C9 equatorial; C4 on C14 equatorial	3.68
4	C1-P2-C4-S5 60°; C8 on C9 equatorial; C4 on C14 equatorial	4.14
5	C1-P2-C4-S5 -74°	4.32

## O=C(O)CS(=O)(=O)O

conformer	shape	ΔE (kcal/mol)
1	O1-C2-O3-H9 0°; O1-C2-C4-S5 32°; C2-C4-S5-O6 -170°; C4-S5-O8-H12 58°; hydrogen bond O8-H···O1 1.93 Å	0.00
2	O1-C2-O3-H9 2°; O1-C2-C4-S5 -131°; C2-C4-S5-O6 43°; C4-S5-O8-H12 71°	2.53
3	O1-C2-O3-H9 -176°; O1-C2-C4-S5 143°; C2-C4-S5-O6 51°; C4-S5-O8-H12 -101°; hydrogen bond O3-H···O6 1.88 Å	4.53
4	O1-C2-O3-H9 -178°; O1-C2-C4-S5 31°; C2-C4-S5-O6 -169°; C4-S5-O8-H12 56°; hydrogen bond O8-H···O1 1.87 Å	5.25
5	O1-C2-O3-H9 -176°; O1-C2-C4-S5 141°; C2-C4-S5-O6 -77°; C4-S5-O8-H12 108°; hydrogen bond O3-H···O7 1.90 Å	5.49

## CP(C)C/C(O)=C/C(=O)O

conformer	shape	ΔE (kcal/mol)
1	C1-P2-C4-C5 59°; P2-C4-C5-O6 87°; C4-C5-O6-H19 -178°; C5-C7-C8-O9 0°; C7-C8-O10-H21 -180°; hydrogen bond O6-H···O9 1.71 Å	0.00
2	C1-P2-C4-C5 76°; P2-C4-C5-O6 -81°; C4-C5-O6-H19 178°; C5-C7-C8-O9 0°; C7-C8-O10-H21 -180°; hydrogen bond O6-H···O9 1.70 Å	0.81
3	C1-P2-C4-C5 79°; P2-C4-C5-O6 80°; C4-C5-O6-H19 -178°; C5-C7-C8-O9 0°; C7-C8-O10-H21 180°; hydrogen bond O6-H···O9 1.72 Å	0.93
4	C1-P2-C4-C5 60°; P2-C4-C5-O6 87°; C4-C5-O6-H19 -178°; C5-C7-C8-O9 180°; C7-C8-O10-H21 180°	4.92

## CP(C)C/C(O)=C\C(=O)O

conformer	shape	ΔE (kcal/mol)
1	C1-P2-C4-C5 49°; P2-C4-C5-O6 -85°; C4-C5-O6-H19 179°; C5-C7-C8-O9 -2°; C7-C8-O10-H21 -180°	0.00
2	C1-P2-C4-C5 176°; P2-C4-C5-O6 62°; C4-C5-O6-H19 -14°; C5-C7-C8-O9 6°; C7-C8-O10-H21 -179°	0.00
3	C1-P2-C4-C5 175°; P2-C4-C5-O6 75°; C4-C5-O6-H19 -178°; C5-C7-C8-O9 1°; C7-C8-O10-H21 180°	0.73
4	C1-P2-C4-C5 -83°; P2-C4-C5-O6 88°; C4-C5-O6-H19 -178°; C5-C7-C8-O9 -1°; C7-C8-O10-H21 -179°	1.21
5	C1-P2-C4-C5 51°; P2-C4-C5-O6 84°; C4-C5-O6-H19 -179°; C5-C7-C8-O9 179°; C7-C8-O10-H21 -179°	2.28